Calculated deprotonation enthalpies (isolated molecules, 298.15 K, from a machine-learned potential, ±0.03 eV)

C=Cc1cccc(NC(=O)CCC)c1

ion formed: atom, deprotonation enthalpy (eV)
C=Cc1cccc([N-]C(=O)CCC)c1: N, 15.018
C=Cc1cccc(NC(=O)[CH-]CC)c1: C, 15.841

C=Cc1cccc(NC(=O)CCN)c1

C=Cc1cccc([N-]C(=O)CCN)c1: N, 15.000
C=Cc1cccc(NC(=O)[CH-]CN)c1: C, 15.767

C=Cc1cccc(NC(=O)CCO)c1

C=Cc1cccc([N-]C(=O)CCO)c1: N, 14.724
C=Cc1cccc(NC(=O)[CH-]CO)c1: C, 15.570

C=Cc1cccc(NC(=O)CCl)c1

C=Cc1cccc([N-]C(=O)CCl)c1: N, 14.862
C=Cc1cccc(NC(=O)[CH-]Cl)c1: C, 15.510

C=Cc1cccc(NC(=O)CN(C)C)c1

C=Cc1cccc([N-]C(=O)CN(C)C)c1: N, 15.139
C=Cc1cccc(NC(=O)[CH-]N(C)C)c1: C, 15.849

C=Cc1cccc(NC(=O)CN)c1

C=Cc1cccc([N-]C(=O)CN)c1: N, 14.997
C=Cc1cccc(NC(=O)[CH-]N)c1: C, 15.929

C=Cc1cccc(NC(=O)CNC(C)=O)c1

C=Cc1cccc([N-]C(=O)CNC(C)=O)c1: N, 14.659
C=Cc1cccc(NC(=O)C[N-]C(C)=O)c1: N, 14.790
C=Cc1cccc(NC(=O)[CH-]NC(C)=O)c1: C, 15.445
C=Cc1cccc(NC(=O)CNC([CH2-])=O)c1: C, 15.536

C=Cc1cccc(NC(=O)COC)c1

C=Cc1cccc([N-]C(=O)COC)c1: N, 15.036
C=Cc1cccc(NC(=O)[CH-]OC)c1: C, 15.926